## Computed geometry (isolated molecules, Å, at the energy minimum)

21
C9H7FN2O2
C 1.559 -0.468 -0.025
N -0.738 -0.756 0.728
H 0.599 2.782 -1.892
C 2.144 1.394 -1.390
H 1.820 -1.372 0.506
C -2.524 -1.029 -0.886
C -1.099 -0.484 2.017
C 2.524 0.236 -0.734
C 0.847 1.874 -1.364
H -1.132 1.509 -0.613
C -1.553 -1.702 -0.006
O -1.998 -1.031 2.611
H -0.630 0.571 3.462
O -0.309 0.461 2.560
F 3.070 2.077 -2.076
C 0.249 -0.004 0.018
H -0.913 -2.337 -0.616
C -0.109 1.162 -0.650
N -3.263 -0.473 -1.579
H -2.093 -2.314 0.712
H 3.549 -0.096 -0.782

Structure: N#CCN(C(=O)O)c1ccc(F)cc1

25
C7H11F3O4
F -1.976 -1.641 3.624
H -0.189 1.305 2.982
H -1.348 0.249 2.175
H 2.005 1.118 -0.570
F -0.178 -2.645 4.253
C 0.665 -0.064 -1.711
H -0.897 -2.084 -2.227
H 1.343 -0.041 -2.574
H -0.471 2.469 -1.751
C 0.589 2.451 -1.514
C 0.952 1.146 -0.849
H 1.154 2.558 -2.439
C 0.618 0.253 1.316
F -0.576 -2.327 2.156
H 0.827 3.288 -0.862
H -2.068 -1.097 -3.130
O 1.606 -0.424 1.251
O 0.003 -0.638 3.491
C -0.316 0.335 2.509
O 0.170 1.081 0.369
H -0.414 -1.301 -3.748
O -0.676 -0.027 -2.134
C -0.667 -1.793 3.377
C -1.024 -1.192 -2.846
H 0.868 -0.979 -1.147

Structure: COC[C@@H](C)OC(=O)COC(F)(F)F

28
C11H9N5O2S
C 0.611 0.533 -2.589
C 0.390 1.058 -0.198
H -1.073 -0.366 -3.540
H 4.027 2.461 -0.211
N -1.454 -4.066 0.712
H -2.880 -2.554 0.761
C -0.921 0.492 -0.270
O -3.137 -0.332 0.783
N 0.100 -2.879 1.696
H 1.220 0.546 -3.483
N -1.110 -0.846 2.074
H 3.055 1.551 -2.288
N -0.242 -4.078 1.142
H -2.425 -0.427 -1.453
C 1.162 1.053 -1.391
S -1.913 0.294 1.170
C 3.019 2.073 -0.219
C 2.249 2.098 0.961
C 0.966 1.610 0.975
H 0.380 1.689 1.878
H -0.265 -0.502 2.511
C -0.659 0.025 -2.623
H 2.667 2.517 1.865
C -0.976 -2.139 1.593
N -1.945 -2.842 1.000
O -1.898 1.474 1.960
C 2.481 1.568 -1.372
C -1.430 -0.008 -1.444

Structure: O=S(=O)(Nc1nnn[nH]1)c1cccc2ccccc12

26
C7H15O3P
H 2.330 1.464 -1.166
H -3.013 1.441 3.850
C 0.163 -0.371 -0.499
H 1.454 -1.899 -2.940
H 1.916 2.099 -2.770
C -0.895 0.429 1.660
H -1.897 0.246 -0.201
O -2.004 0.973 2.171
H 0.897 2.488 -1.393
H 1.091 -0.287 0.076
C 1.848 -0.912 -2.705
C -0.900 0.506 0.154
H -1.237 1.525 4.021
C -2.070 0.968 3.602
H 0.556 -2.465 -0.839
C -0.278 -1.834 -0.526
O -0.803 -2.285 0.711
H -0.193 -2.018 1.405
H 2.598 -1.003 -1.916
P 0.486 0.226 -2.227
H -2.042 -0.052 3.974
C 1.507 1.705 -1.840
H -0.752 1.561 -0.091
O -0.005 -0.023 2.342
H 2.327 -0.523 -3.603
H -1.085 -1.961 -1.250

Structure: COC(=O)C[C@@H](CO)P(C)C